**Molecules in contact (calculated, isolated molecules, best geometry found, against the relaxed molecules far apart, ±0.4 kJ/mol)**

| pair | interaction energy (kJ/mol) | closest contact |
| --- | --- | --- |
| NCNC(=O)O with hydrogen cyanide, C#N | -24 | O···H 2.04 Å |

15
NCNC(=O)O and C#N, interaction energy -24 kJ/mol
N 1.597 -0.143 -1.168
C 0.162 -0.324 -1.230
N -0.506 0.861 -0.736
C -1.326 0.865 0.326
O -1.685 -0.104 0.971
O -1.739 2.118 0.614
H 2.058 -0.750 -1.830
H 1.954 -0.368 -0.248
H -0.229 -1.158 -0.647
H -0.114 -0.480 -2.272
H -0.215 1.751 -1.101
H -2.325 2.030 1.373
C 0.760 -1.443 2.006
N 1.896 -1.645 1.966
H -0.288 -1.211 1.972